Enthalpies of isomers of C15H17N, computed (isolated molecules, 298.15 K, from a machine-learned potential, ±0.7 kcal/mol)

| isomer | ΔH relative to the lowest isomer listed (kcal/mol) |
| --- | --- |
| CCc1cccc(NCc2ccccc2)c1 | 9.7 |
| CCNc1cccc(Cc2ccccc2)c1 | 9.3 |
| Cc1cccc(NCCc2ccccc2)c1 | 8.0 |
| CCc1cccc(Cc2ccc(N)cc2)c1 | 2.4 |
| CCCc1cccc(-c2ccc(N)cc2)c1 | 0.0 |